# Geometry, calculated (gas phase, Å, at the energy minimum)

## CSCC(=O)Nc1cccc(OC(C)=O)c1, C11H13NO3S

29
CSCC(=O)Nc1cccc(OC(C)=O)c1 C11H13NO3S
C -0.33 -4.25 1.57
H -1.66 -1.40 -2.04
C -0.85 -0.23 -0.43
H -0.84 0.11 -3.80
C 0.31 1.74 -1.10
C -1.89 -2.26 2.61
O 0.97 2.91 -0.71
C 0.08 1.48 -2.44
H -2.90 -1.94 2.87
H 2.81 4.30 0.55
C -1.21 -1.11 1.87
O 2.88 2.23 -1.72
H -0.28 -5.19 1.02
H -1.34 -2.42 3.53
C 2.83 4.33 -0.54
H 3.84 4.46 -0.90
C -0.14 0.92 -0.08
H 0.22 -3.49 1.02
S -2.07 -3.81 1.71
C 2.28 3.04 -1.08
H 0.45 2.15 -3.20
H 0.11 -4.39 2.56
C -0.64 0.34 -2.76
N -1.35 -1.14 0.52
C -1.10 -0.51 -1.77
H -1.82 -1.95 0.16
H 0.07 1.15 0.95
H 2.20 5.16 -0.86
O -0.63 -0.24 2.50

Rotational constants (GHz): 1.011, 0.203, 0.186

## O=C(C[C@@H]1CCC[C@@H]2CSCCC[C@@H]2C1)c1ccccc1, C19H26OS

47
O=C(C[C@@H]1CCC[C@@H]2CSCCC[C@@H]2C1)c1ccccc1 C19H26OS
H 2.20 3.46 1.59
H 1.61 -0.98 -2.56
H 0.15 1.47 2.68
C -4.23 -2.05 0.16
C 3.55 1.09 1.10
H 2.96 2.10 3.68
H 0.48 3.62 1.36
C 0.99 2.16 2.81
C 2.15 1.41 3.43
H 1.84 -0.68 -0.20
C -4.35 -4.41 -0.30
C 0.69 0.97 -2.41
C -3.02 -1.97 -0.53
H 1.20 2.81 -0.59
H -1.55 -3.08 -1.65
C 2.46 -0.03 -0.83
C 1.30 2.06 0.19
H -0.77 1.67 0.60
H -0.36 -1.30 -1.00
C -1.04 -0.55 -1.39
H 3.87 2.03 1.54
H 0.23 0.25 0.67
C -2.36 -0.64 -0.64
H 2.67 0.36 -2.94
H 1.84 0.93 4.36
H 0.23 0.79 -3.39
C 2.64 1.31 -0.12
C -3.15 -4.34 -0.99
H 3.43 -0.52 -0.89
H -5.83 -3.32 0.81
H -4.63 -1.15 0.59
C -2.48 -3.13 -1.11
H -1.18 1.56 -1.60
C 0.06 1.17 0.10
H -4.86 -5.36 -0.21
C -4.89 -3.27 0.27
H 0.66 2.91 3.54
H 4.45 0.57 0.77
O -2.88 0.35 -0.16
H -2.72 -5.23 -1.44
C 1.89 0.04 -2.25
C -0.40 0.84 -1.34
H 3.22 1.96 -0.79
S 2.84 0.08 2.43
H -1.24 -0.84 -2.43
C 1.28 2.89 1.50
H 1.04 2.00 -2.42

Rotational constants (GHz): 0.475, 0.143, 0.134

## O=C(C[C@@H]1CCC[C@@H]2CSCCC[C@H]2C1)c1ccccc1, C19H26OS

47
O=C(C[C@@H]1CCC[C@@H]2CSCCC[C@H]2C1)c1ccccc1 C19H26OS
H -1.97 -3.80 -3.48
C -0.16 1.02 0.42
H -6.18 -4.30 -2.81
C -1.53 -1.85 -1.75
C -4.08 -4.17 -3.26
S 4.05 2.58 2.21
H 1.23 0.91 2.05
H 2.98 4.70 2.17
C -2.84 -2.51 -2.02
H 3.13 -0.14 1.61
H -0.30 2.98 1.83
C -2.88 -3.53 -2.97
H 4.01 -0.02 0.11
H 3.29 4.12 3.80
H 0.97 3.67 0.85
C 1.09 1.52 1.15
H 2.09 1.43 -0.76
H 2.79 -2.14 0.32
H 2.34 -1.24 -1.12
H -0.50 1.80 -0.26
C 0.79 -1.36 0.32
O -0.54 -2.14 -2.40
H 4.30 2.19 -0.10
C -5.24 -3.80 -2.59
H 0.89 4.22 3.36
C -4.01 -2.14 -1.36
H -0.95 0.90 1.17
H -6.11 -2.50 -1.13
H -4.00 -1.36 -0.62
H 3.08 3.41 0.21
C 2.37 1.35 0.30
C -5.21 -2.79 -1.64
H 1.40 2.57 3.67
C 1.46 3.38 2.94
C 2.27 -1.24 -0.03
H -4.10 -4.96 -3.99
C -0.06 -0.29 -0.37
C 2.91 3.83 2.82
H 0.45 -2.34 0.01
C -1.46 -0.79 -0.66
H 0.42 -0.08 -1.34
C 3.00 -0.03 0.53
H -1.91 -1.19 0.25
C 0.78 2.94 1.65
C 3.43 2.43 0.52
H 0.64 -1.30 1.41
H -2.11 0.04 -0.98

Rotational constants (GHz): 0.885, 0.100, 0.093

## O=C(C[C@@H]1CCC[C@H]2CSCCC[C@H]2C1)c1ccccc1, C19H26OS

47
O=C(C[C@@H]1CCC[C@H]2CSCCC[C@H]2C1)c1ccccc1 C19H26OS
H 0.38 1.43 1.75
C -4.03 -1.79 0.55
H -3.74 0.75 0.86
C 4.72 0.02 0.53
H 2.03 -0.63 0.98
C -3.35 -0.74 -2.75
H 7.82 1.23 1.15
H -0.29 -0.16 2.09
H -2.10 -1.72 1.37
C -4.44 -1.64 -2.19
O 2.00 2.36 0.02
H 6.63 -0.91 0.82
C -0.37 -1.12 -0.47
H 6.59 3.37 1.04
S -5.20 -1.09 -0.64
C 0.26 0.18 0.03
H 4.14 3.35 0.59
C 4.70 2.43 0.65
H -1.84 2.00 2.04
H -2.08 -2.16 -1.07
H -3.91 -2.85 0.30
C 2.55 1.29 0.19
C 6.76 1.23 0.96
C -2.67 -1.11 0.66
H 0.09 -1.38 -1.42
H -3.11 0.09 2.35
H -2.78 -1.33 -3.48
C -2.39 -0.15 -1.71
C -1.69 1.27 1.24
H -4.07 -2.65 -2.01
H 4.21 -0.92 0.39
H -4.55 -1.73 1.51
H -2.90 0.68 -1.21
H -5.26 -1.73 -2.91
C 1.77 -0.01 0.12
C 4.02 1.23 0.46
H -3.81 0.08 -3.31
C 6.06 2.43 0.90
C -1.89 -1.16 -0.67
C -2.86 0.28 1.30
C -0.30 0.66 1.37
C 6.09 0.02 0.78
H -0.10 -1.92 0.23
H 0.08 0.97 -0.71
H -1.73 1.83 0.31
H 2.14 -0.56 -0.76
H -1.54 0.29 -2.24

Rotational constants (GHz): 0.913, 0.100, 0.098

## Cc1ccc(C(=O)C2CC2)cc1, C11H12O

24
Cc1ccc(C(=O)C2CC2)cc1 C11H12O
H 0.59 -3.65 3.00
C -0.61 -2.03 0.44
H 2.32 -1.72 2.10
O 1.37 2.18 -0.56
H -1.51 -0.54 -0.78
H 2.22 0.51 1.02
H -0.22 4.09 -0.73
C -0.90 2.04 -1.16
H 0.27 2.88 -2.83
H -1.80 1.47 -1.03
H 1.41 -4.29 1.58
C -1.03 3.55 -1.19
C -0.67 -0.78 -0.15
H -0.36 -4.34 1.67
C 0.35 0.15 0.06
H -2.02 3.95 -1.04
C -0.74 2.82 -2.45
C 1.48 -1.46 1.47
C 0.52 -3.74 1.91
C 0.35 1.51 -0.55
H -1.40 -2.75 0.26
H -1.52 2.71 -3.18
C 1.43 -0.21 0.87
C 0.46 -2.39 1.26

Rotational constants (GHz): 2.906, 0.467, 0.417

## C#Cc1cc(NC(=O)[C@@H](O)c2cnoc2)cn1/C=N/O, C12H10N4O4

30
C#Cc1cc(NC(=O)[C@@H](O)c2cnoc2)cn1/C=N/O C12H10N4O4
H 3.64 2.15 -4.25
H 1.97 -0.57 2.44
C 4.36 0.59 1.26
C 0.92 -0.28 0.48
H -5.50 -1.70 1.37
C 5.48 0.82 1.66
O 4.08 2.01 -3.41
C 3.51 1.19 -1.47
H -2.70 -2.46 0.01
O -2.55 -1.72 1.88
C 1.36 0.25 -0.71
C -3.89 -0.69 0.16
N 3.06 1.44 -2.64
O -5.36 0.76 -0.62
N -0.35 -0.78 0.77
H 4.52 1.40 -1.15
C 1.98 -0.24 1.42
H -3.42 0.93 -1.29
O -1.36 -0.38 -1.23
H -2.88 -0.95 2.34
C -5.19 -0.94 0.68
N -6.07 -0.08 0.24
N 2.68 0.61 -0.52
H -0.52 -1.19 1.68
H 0.87 0.39 -1.65
C -1.40 -0.81 -0.09
C -2.65 -1.47 0.48
H 6.45 1.02 2.03
C -4.08 0.38 -0.65
C 3.06 0.32 0.78

Rotational constants (GHz): 0.719, 0.138, 0.119